Computed bonds broken and formed (isolated molecules, 298.15 K, bond dissociation enthalpies in kcal/mol, machine-learned potential, ±0.5 kcal/mol)

CC(=O)OCOC(=O)c1cccc(C(=O)O)c1 + ammonia, N -> CC(=O)OCOC(=O)c1cccc(N)c1 + formic acid, O=CO
Broken: C-C in CC(=O)OCOC(=O)c1cccc(C(=O)O)c1 106.6, N-H in ammonia, N 107.2
Formed: C-N in CC(=O)OCOC(=O)c1cccc(N)c1 104.7, C-H in formic acid, O=CO 98.4
ΔH = 213.8 - 203.1 = 10.7 kcal/mol

COc1nsnc1C(F)(F)F + hydrogen fluoride, F -> Fc1nsnc1C(F)(F)F + methanol, CO
Broken: C-O in COc1nsnc1C(F)(F)F 107.3, F-H in hydrogen fluoride, F 136.3
Formed: C-F in Fc1nsnc1C(F)(F)F 125.0, O-H in methanol, CO 104.7
ΔH = 243.6 - 229.7 = 13.9 kcal/mol

Nc1ccc(S)[nH]1 + hydrogen fluoride, F -> Nc1ccc(F)[nH]1 + hydrogen sulfide, S
Broken: C-S in Nc1ccc(S)[nH]1 95.6, F-H in hydrogen fluoride, F 136.3
Formed: C-F in Nc1ccc(F)[nH]1 128.6, S-H in hydrogen sulfide, S 90.9
ΔH = 231.9 - 219.5 = 12.4 kcal/mol